## Conformers of N[C@@H]1CCC[C@@]2(N)CNCN[C@@H]2[C@H](OC(F)(F)F)C1 (calculated, gas phase, atoms numbered as in the SMILES, hydrogens last, ±0.4 kJ/mol)

conformer  shape                                                                                                                                                                          ΔE (kJ/mol)
1          H20-N1-C2-C3 -180°; C5-C6-N7-H29 -176°; C12-C13-O14-C15 127°; C13-O14-C15-F16 177°; C5 on C6 equatorial; N7 on C6 axial; C13 on C12 equatorial                                 0.00
2          H20-N1-C2-C3 65°; C5-C6-N7-H29 -171°; C12-C13-O14-C15 136°; C13-O14-C15-F16 176°; C5 on C6 equatorial; N7 on C6 axial; C13 on C12 equatorial                                   2.02
3          H20-N1-C2-C3 -177°; C5-C6-N7-H29 -42°; C12-C13-O14-C15 132°; C13-O14-C15-F16 56°; C5 on C6 equatorial; N7 on C6 axial; C13 on C12 equatorial; hydrogen bond N7-H···N11 2.27 Å  6.43
4          H20-N1-C2-C3 67°; C5-C6-N7-H29 -44°; C12-C13-O14-C15 76°; C13-O14-C15-F16 44°; C5 on C6 equatorial; N7 on C6 axial; C13 on C12 equatorial; hydrogen bond N7-H···N11 2.27 Å     11.69
5          H20-N1-C2-C3 -59°; C5-C6-N7-H29 -58°; C12-C13-O14-C15 131°; C13-O14-C15-F16 57°; hydrogen bond N7-H···O14 2.28 Å                                                               17.96